Effects of one substituent (calculated, gas phase, 298.15 K, machine-learned potential, ±2 kJ/mol):

**Bond dissociation enthalpy**

substituent: molecule; product; bond dissociation enthalpy (kJ/mol)
bromo: O=C1CC(Br)CCN1[N+](=O)[O-]; O=C1[CH]C(Br)CCN1[N+](=O)[O-] + [H]; 388
tert-butyl: CC(C)(C)C1CCN([N+](=O)[O-])C(=O)C1; CC(C)(C)C1[CH]C(=O)N([N+](=O)[O-])CC1 + [H]; 389
methylthio: CSC1CCN([N+](=O)[O-])C(=O)C1; CSC1[CH]C(=O)N([N+](=O)[O-])CC1 + [H]; 390
mercapto: O=C1CC(S)CCN1[N+](=O)[O-]; O=C1[CH]C(S)CCN1[N+](=O)[O-] + [H]; 390
acetyl: CC(=O)C1CCN([N+](=O)[O-])C(=O)C1; CC(=O)C1[CH]C(=O)N([N+](=O)[O-])CC1 + [H]; 391
isopropyl: CC(C)C1CCN([N+](=O)[O-])C(=O)C1; CC(C)C1[CH]C(=O)N([N+](=O)[O-])CC1 + [H]; 392
ethyl: CCC1CCN([N+](=O)[O-])C(=O)C1; CCC1[CH]C(=O)N([N+](=O)[O-])CC1 + [H]; 393
cyclopropyl: O=C1CC(C2CC2)CCN1[N+](=O)[O-]; O=C1[CH]C(C2CC2)CCN1[N+](=O)[O-] + [H]; 394
aminomethyl: NCC1CCN([N+](=O)[O-])C(=O)C1; NCC1[CH]C(=O)N([N+](=O)[O-])CC1 + [H]; 394
methyl: CC1CCN([N+](=O)[O-])C(=O)C1; CC1[CH]C(=O)N([N+](=O)[O-])CC1 + [H]; 394
hydroxymethyl: O=C1CC(CO)CCN1[N+](=O)[O-]; O=C1[CH]C(CO)CCN1[N+](=O)[O-] + [H]; 394
vinyl: C=CC1CCN([N+](=O)[O-])C(=O)C1; C=CC1[CH]C(=O)N([N+](=O)[O-])CC1 + [H]; 395
acetamido: CC(=O)NC1CCN([N+](=O)[O-])C(=O)C1; CC(=O)NC1[CH]C(=O)N([N+](=O)[O-])CC1 + [H]; 397
ethynyl: C#CC1CCN([N+](=O)[O-])C(=O)C1; C#CC1[CH]C(=O)N([N+](=O)[O-])CC1 + [H]; 399
carboxy: O=C(O)C1CCN([N+](=O)[O-])C(=O)C1; O=C(O)C1[CH]C(=O)N([N+](=O)[O-])CC1 + [H]; 399
trifluoromethyl: O=C1CC(C(F)(F)F)CCN1[N+](=O)[O-]; O=C1[CH]C(C(F)(F)F)CCN1[N+](=O)[O-] + [H]; 399
amino: NC1CCN([N+](=O)[O-])C(=O)C1; NC1[CH]C(=O)N([N+](=O)[O-])CC1 + [H]; 400
hydroxy: O=C1CC(O)CCN1[N+](=O)[O-]; O=C1[CH]C(O)CCN1[N+](=O)[O-] + [H]; 402
nitro: O=C1CC([N+](=O)[O-])CCN1[N+](=O)[O-]; O=C1[CH]C([N+](=O)[O-])CCN1[N+](=O)[O-] + [H]; 404
fluoro: O=C1CC(F)CCN1[N+](=O)[O-]; O=C1[CH]C(F)CCN1[N+](=O)[O-] + [H]; 404

vinyl: C=CCOC(=N)CBr; [CH2]C=C + N=C([O])CBr; 282
cyano: N#CCOC(=N)CBr; [CH2]C#N + N=C([O])CBr; 295
dimethylphosphino: CP(C)COC(=N)CBr; [CH2]P(C)C + N=C([O])CBr; 317
dimethylamino: CN(C)COC(=N)CBr; [CH2]N(C)C + N=C([O])CBr; 330
methylsulfinyl: CS(=O)COC(=N)CBr; [CH2]S(C)=O + N=C([O])CBr; 331
H: COC(=N)CBr; [CH3] + N=C([O])CBr; 339
difluoromethyl: N=C(CBr)OCC(F)F; N=C([O])CBr + [CH2]C(F)F; 345
tert-butyl: CC(C)(C)COC(=N)CBr; [CH2]C(C)(C)C + N=C([O])CBr; 352

**Deprotonation enthalpy**

substituent: molecule; product; deprotonation enthalpy (kJ/mol)
nitro: CC(C)CSC[N+](=O)[O-]; CC(C)CS[CH-][N+](=O)[O-]; 1444
formyl: CC(C)CSCC=O; CC(C)CS[CH-]C=O; 1470
methylsulfonyl: CC(C)CSCS(C)(=O)=O; CC(C)CS[CH-]S(C)(=O)=O; 1477
carboxy: CC(C)CSCC(=O)O; CC(C)CS[CH-]C(=O)O; 1481
cyano: CC(C)CSCC#N; CC(C)CS[CH-]C#N; 1489
acetyl: CC(=O)CSCC(C)C; CC(=O)[CH-]SCC(C)C; 1492
methoxycarbonyl: COC(=O)CSCC(C)C; COC(=O)[CH-]SCC(C)C; 1499
carbamoyl: CC(C)CSCC(N)=O; CC(C)CS[CH-]C(N)=O; 1511